Proton affinities of C=CC(O)CS(C)(=O)=O (calculated, gas phase, 298.15 K, machine-learned potential, ±0.02 eV):

| ion formed | atom | proton affinity (eV) |
| --- | --- | --- |
| C=CC(O)CS(C)(=O)=[OH+] | O | 8.814 |